## Computed binding of pairs of molecules (gas phase, best geometry found, against the relaxed molecules far apart, machine-learned potential, ±0.1 kcal/mol)

pair: energy gained on contact (kcal/mol)
ammonia, N with formamide, NC=O: 8.5

10
N and NC=O, energy gained on contact 8.5 kcal/mol
N -0.853 -1.110 1.136
H -0.944 -1.137 0.124
H -0.549 -2.026 1.437
H -1.778 -0.969 1.518
N 0.840 1.004 -0.035
C 0.545 0.759 -1.325
O -0.216 -0.110 -1.713
H 0.412 0.427 0.684
H 1.481 1.735 0.200
H 1.062 1.428 -2.027